Distorted molecules: calculated positions (Å), relaxed positions (Å), forces (kJ/mol/Å, ±0.9) and work on the way back, half of force times distance (kJ/mol); atoms in the order of the SMILES, hydrogens last

CC(=O)CC/C(O)=C/C(C)C

atom x y z x0 y0 z0 Fx Fy Fz work
C1 4.059 -0.049 1.872 4.059 -0.049 1.872 7.1 -12.7 1.3 0.0
C2 3.000 -0.352 0.849 3.000 -0.352 0.849 79.3 14.8 107.4 0.0
O3 2.861 -1.474 0.400 2.861 -1.474 0.400 -3.7 7.0 1.6 0.0
C4 2.134 0.805 0.411 2.134 0.805 0.411 98.6 -138.4 165.0 0.0
C5 1.368 0.266 -0.709 1.285 0.554 -0.837 -237.5 867.4 -358.9 157.7
C6 0.022 -0.215 -0.584 0.022 -0.215 -0.584 -32.5 -205.1 85.9 0.0
O7 0.168 -1.513 -0.191 0.168 -1.513 -0.191 -105.8 -139.6 39.0 0.0
C8 -1.197 0.317 -0.725 -1.197 0.317 -0.725 39.5 38.2 -13.6 0.0
C9 -2.484 -0.409 -0.479 -2.484 -0.409 -0.479 3.8 -12.5 0.7 0.0
C10 -3.253 0.235 0.674 -3.253 0.235 0.674 1.3 0.1 3.0 0.0
C11 -3.340 -0.428 -1.744 -3.340 -0.428 -1.744 1.6 1.0 -2.6 0.0
H12 4.524 -0.968 2.211 4.524 -0.968 2.211 4.4 1.3 3.0 0.0
H13 4.812 0.603 1.427 4.812 0.603 1.427 1.7 0.1 -0.1 0.0
H14 3.624 0.490 2.714 3.624 0.490 2.714 -0.5 -0.8 -1.6 0.0
H15 1.498 1.075 1.260 1.498 1.075 1.260 -4.8 -2.7 -7.7 0.0
H16 2.795 1.662 0.256 2.795 1.662 0.256 -22.0 -8.7 -44.9 0.0
H17 1.892 0.028 -1.579 1.892 0.028 -1.579 99.6 -133.4 -88.7 0.0
H18 1.008 1.515 -1.266 1.008 1.515 -1.266 83.1 -272.1 110.5 0.0
H19 1.115 -1.707 -0.118 1.115 -1.707 -0.118 -17.1 -8.2 0.8 0.0
H20 -1.256 1.350 -1.049 -1.256 1.350 -1.049 2.6 0.6 1.3 0.0
H21 -2.243 -1.437 -0.205 -2.243 -1.437 -0.205 0.0 1.5 -0.2 0.0
H22 -3.482 1.277 0.445 -3.482 1.277 0.445 -0.6 1.9 -0.8 0.0
H23 -4.196 -0.284 0.852 -4.196 -0.284 0.852 2.1 0.2 -1.0 0.0
H24 -2.669 0.213 1.594 -2.669 0.213 1.594 -0.6 -0.3 -0.7 0.0
H25 -3.590 0.589 -2.051 -3.590 0.589 -2.051 0.0 -0.2 0.1 0.0
H26 -4.274 -0.966 -1.575 -4.274 -0.966 -1.575 1.7 0.7 0.6 0.0
H27 -2.810 -0.907 -2.566 -2.810 -0.907 -2.566 -1.2 -0.2 1.0 0.0

Sum of the work: 157.7 kJ/mol. Energy above the relaxed shape: 197.5 kJ/mol

CC(C)(C)C1=C[C@H]([C@H]2CO2)C1

atom x y z x0 y0 z0 Fx Fy Fz work
C1 0.930 2.323 -0.863 0.804 2.363 -1.009 -633.1 -50.4 -1175.9 124.7
C2 0.830 0.807 -1.231 0.819 0.863 -1.278 42.3 295.0 -169.1 12.0
C3 0.276 0.605 -2.787 0.334 0.584 -2.704 -223.9 38.5 526.7 15.0
C4 2.264 0.424 -1.174 2.242 0.320 -1.116 18.5 -646.5 240.0 40.4
C5 -0.066 0.135 -0.281 -0.080 0.162 -0.312 -129.7 -41.3 52.2 -0.5
C6 -0.908 0.611 0.706 -0.849 0.545 0.720 376.1 -1419.9 -675.2 53.2
C7 -1.383 -0.897 1.022 -1.328 -0.861 1.035 517.3 215.9 1.1 18.1
C8 -0.996 -1.393 2.375 -0.892 -1.411 2.354 485.0 32.4 -148.9 26.5
C9 -1.768 -1.518 3.538 -1.818 -1.557 3.476 -528.9 -19.2 52.8 12.0
O10 -1.431 -2.664 2.726 -1.414 -2.696 2.708 -58.0 -102.9 59.0 0.6
C11 -0.467 -1.387 -0.258 -0.448 -1.306 -0.179 266.1 219.8 475.3 30.2
H12 1.473 2.888 -1.736 1.471 2.879 -1.702 -42.0 -114.9 160.4 3.3
H13 1.281 2.582 -0.051 1.137 2.580 0.006 299.3 216.6 791.5 0.8
H14 -0.195 2.755 -1.148 -0.198 2.773 -1.134 245.7 -67.5 152.2 0.1
H15 -0.802 1.007 -2.780 -0.679 0.959 -2.849 170.3 -85.5 -55.1 14.4
H16 0.940 0.981 -3.441 0.989 1.072 -3.427 182.3 203.6 -214.7 12.2
H17 0.429 -0.428 -2.857 0.336 -0.486 -2.914 -83.1 -176.2 -47.6 10.3
H18 2.946 0.801 -1.853 2.912 0.804 -1.829 94.2 146.2 -121.3 -2.8
H19 2.315 -0.827 -1.508 2.274 -0.755 -1.296 2.9 294.7 109.9 22.2
H20 2.673 0.439 -0.075 2.616 0.511 -0.110 -59.7 11.0 -203.3 5.7
H21 -1.145 1.351 1.119 -1.057 1.500 1.181 -303.8 1078.7 554.6 84.2
H22 -2.316 -1.144 0.895 -2.395 -1.041 0.898 -521.3 -86.7 -90.2 16.0
H23 0.119 -1.360 2.576 0.164 -1.290 2.580 -102.6 49.2 -41.3 -0.7
H24 -2.942 -1.284 3.297 -2.852 -1.264 3.342 270.8 -28.8 120.6 14.6
H25 -1.480 -1.559 4.600 -1.443 -1.536 4.491 15.4 30.7 -82.2 5.1
H26 0.413 -2.096 0.010 0.365 -1.984 0.083 -158.4 103.0 -48.7 7.8
H27 -1.046 -1.710 -1.027 -1.011 -1.728 -1.011 -141.6 -95.4 -222.9 -3.4

Sum of the work: 522.0 kJ/mol. Energy above the relaxed shape: 508.2 kJ/mol

CC(=O)/C=C/C=C/NC(C)=O

atom x y z x0 y0 z0 Fx Fy Fz work
C1 -0.800 -3.833 -1.544 -0.830 -3.837 -1.647 -7.1 103.0 -852.6 43.8
C2 -1.969 -2.928 -1.784 -1.971 -2.863 -1.817 164.9 236.6 -60.4 8.5
O3 -2.899 -3.124 -2.515 -3.001 -3.195 -2.376 -144.7 -176.8 -74.5 8.5
C4 -1.787 -1.560 -1.362 -1.831 -1.494 -1.292 -414.2 264.3 51.8 19.6
C5 -0.765 -1.074 -0.685 -0.737 -1.028 -0.662 300.2 258.8 157.5 12.0
C6 -0.655 0.372 -0.195 -0.613 0.314 -0.147 309.6 -190.0 116.1 14.8
C7 0.550 0.780 0.552 0.502 0.730 0.474 -593.9 -1118.7 -714.8 70.1
N8 0.726 1.811 1.095 0.676 2.003 0.989 -138.0 1664.9 507.7 136.4
C9 1.938 2.399 1.732 1.840 2.391 1.617 -831.4 69.7 -273.5 56.2
C10 1.771 3.784 2.007 1.871 3.825 2.074 665.6 224.6 291.3 47.6
O11 2.764 1.659 1.868 2.772 1.630 1.764 760.6 -457.8 173.2 0.7
H12 -0.636 -3.907 -0.621 -0.602 -3.981 -0.591 142.1 -107.3 713.3 17.1
H13 0.196 -3.361 -2.069 0.070 -3.464 -2.133 -249.4 -119.4 108.3 18.4
H14 -1.150 -4.722 -2.069 -1.115 -4.786 -2.090 80.5 -41.9 35.4 2.4
H15 -2.835 -0.788 -1.502 -2.694 -0.857 -1.445 317.3 -237.1 22.9 31.2
H16 0.198 -1.675 -0.502 0.116 -1.683 -0.519 -159.5 71.7 -24.8 6.5
H17 -1.525 1.005 -0.283 -1.452 0.989 -0.274 8.6 26.9 -1.7 0.1
H18 1.290 0.057 0.740 1.359 0.089 0.621 95.4 -108.5 -14.3 2.4
H19 -0.057 2.731 0.920 -0.069 2.672 0.898 251.3 -372.0 48.4 8.9
H20 0.901 4.265 2.209 0.881 4.272 2.141 -273.6 86.6 -24.8 3.9
H21 2.513 4.328 1.322 2.469 4.400 1.369 -143.3 -38.0 67.5 3.4
H22 2.386 3.940 3.084 2.358 3.869 3.044 -141.0 -39.4 -252.0 8.4

Sum of the work: 520.8 kJ/mol. Energy above the relaxed shape: 532.3 kJ/mol

NCO[SiH2]C(N)=O

atom x y z x0 y0 z0 Fx Fy Fz work
N1 1.318 1.095 -1.634 1.365 1.105 -1.631 184.0 -33.7 96.2 4.3
C2 1.194 1.639 -0.370 1.171 1.680 -0.350 -113.7 222.4 17.3 6.0
O3 -0.202 1.471 0.197 -0.149 1.475 0.214 125.5 77.9 -58.4 3.0
Si4 -0.545 0.252 1.159 -0.535 0.220 1.164 6.9 -54.7 61.8 1.1
C5 -0.533 -1.370 0.181 -0.550 -1.405 0.155 162.4 -69.4 -175.7 2.1
N6 -1.510 -2.256 0.343 -1.554 -2.297 0.336 -51.2 -249.2 -103.5 6.6
O7 0.391 -1.642 -0.632 0.381 -1.631 -0.615 -84.5 81.3 114.7 1.8
H8 0.712 1.457 -2.291 0.723 1.492 -2.307 -133.3 90.0 -132.5 1.9
H9 1.266 0.114 -1.602 1.239 0.100 -1.595 -10.8 -136.0 -11.8 1.1
H10 1.298 2.761 -0.455 1.291 2.758 -0.407 -10.9 -120.7 35.7 1.1
H11 1.920 1.255 0.342 1.909 1.270 0.341 -10.6 -21.0 -5.0 -0.1
H12 0.470 0.033 2.215 0.465 0.010 2.230 -6.0 7.4 0.1 -0.1
H13 -1.877 0.470 1.730 -1.873 0.465 1.732 -15.9 -3.4 9.1 0.0
H14 -2.302 -2.089 0.895 -2.344 -2.082 0.914 -82.9 42.5 74.7 2.6
H15 -1.537 -3.164 -0.195 -1.543 -3.160 -0.182 40.8 166.8 77.1 0.7

Sum of the work: 32.1 kJ/mol. Energy above the relaxed shape: 32.6 kJ/mol